## Tautomeric equilibria, calculated (gas phase, 298.15 K, ±1.7 kJ/mol)

tautomer A,tautomer B,ΔH (A to B) (kJ/mol),ΔG (A to B) (kJ/mol)
CC(O)C(=O)OCC#N,C=C(O)C(O)OCC#N,98,99
CC(O)C(=O)OCC#N,CC(O)=C(O)OCC#N,100,101
CC(O)C(=O)OCC#N,CC(=O)C(O)OCC#N,43,42
CCC=CC(=O)CC=O,CC=CC=C(O)C=CO,34,36
CCC=CC(=O)CC=O,CCC=CC(=O)C=CO,-19,-15
CCC=CC(=O)CC=O,CCC=CC(O)=CC=O,-22,-16
CCC=CC(=O)CC=O,CC=CCC(=O)C=CO,-11,-8
CC(=O)CCN=O,CC(=O)CC=NO,-58,-61
CC(=O)CCN=O,C=C(O)CCN=O,54,54
CC(=O)CCN=O,CC(=O)C=CNO,-34,-34
CC(=O)CCN=O,CC(O)=CCN=O,41,44
NC=CCCO,N=CCCCO,-5,-5
O=CC=CC=CC1CC1,OC=CC=CC=C1CC1,72,71
O=CC=CC=CC1CC1,O=CCC=CC=C1CC1,59,56
C#CC(O)C(=O)CO,C#CC(O)=C(O)CO,15,17
C#CC(O)C(=O)CO,C#CC(O)C(O)=CO,35,36
C#CC(O)C(=O)CO,C#CC(=O)C(O)CO,-7,-5
C#CC(O)C(=O)CO,C#CC(O)C(O)C=O,5,8
C=COCC=CS,C=COCCC=S,2,1
C=CCOC(=O)C(O)F,C=CCOC(O)=C(O)F,142,141
C=CCOC(=O)C(O)F,C=CCOC(O)C(=O)F,28,27